Bond dissociation enthalpies, calculated (gas phase, 298.15 K, ±0.02 eV):

**CSCC(O)c1ccc(C(F)(F)F)cc1**

bond  radicals formed                      bond dissociation enthalpy (eV)
C-F   CSCC(O)c1ccc([C](F)F)cc1 + [F]       5.179
C-H   CSCC(O)c1c[c]c(C(F)(F)F)cc1 + [H]    4.946
C-H   CSCC(O)c1[c]cc(C(F)(F)F)cc1 + [H]    4.895
C-C   CSCC(O)c1cc[c]cc1 + F[C](F)F         4.811
O-H   CSCC([O])c1ccc(C(F)(F)F)cc1 + [H]    4.674
C-C   CSC[CH]O + FC(F)(F)c1cc[c]cc1        4.273
C-H   CS[CH]C(O)c1ccc(C(F)(F)F)cc1 + [H]   4.106
C-H   [CH2]SCC(O)c1ccc(C(F)(F)F)cc1 + [H]  4.086
C-O   CSC[CH]c1ccc(C(F)(F)F)cc1 + [OH]     3.656
C-H   CSC[C](O)c1ccc(C(F)(F)F)cc1 + [H]    3.521
C-S   C[S] + [CH2]C(O)c1ccc(C(F)(F)F)cc1   3.302
C-S   [CH3] + OC(C[S])c1ccc(C(F)(F)F)cc1   3.219
C-C   [CH2]SC + O[CH]c1ccc(C(F)(F)F)cc1    2.977

**COCCS**

bond  radicals formed   bond dissociation enthalpy (eV)
C-H   [CH2]OCCS + [H]   4.185
C-H   CO[CH]CS + [H]    4.068
C-H   COC[CH]S + [H]    4.060
S-H   COCC[S] + [H]     3.800
C-O   C[O] + [CH2]CS    3.708
C-O   [CH3] + [O]CCS    3.649
C-C   [CH2]OC + [CH2]S  3.516
C-S   [CH2]COC + [SH]   3.293

**BrC(CCC1CO1)c1ccncc1**

bond  radicals formed                  bond dissociation enthalpy (eV)
C-H   BrC(CCC1CO1)c1[c]cncc1 + [H]     4.916
C-H   BrC(CCC1CO1)c1c[c]ncc1 + [H]     4.653
C-H   BrC(CCC1[CH]O1)c1ccncc1 + [H]    4.517
C-H   BrC(CC[C]1CO1)c1ccncc1 + [H]     4.464
C-C   Br[CH]CCC1CO1 + [c]1ccncc1       4.415
C-H   BrC(C[CH]C1CO1)c1ccncc1 + [H]    4.263
C-H   BrC([CH]CC1CO1)c1ccncc1 + [H]    4.259
C-C   [CH2]CC(Br)c1ccncc1 + [CH]1CO1   4.237
C-H   Br[C](CCC1CO1)c1ccncc1 + [H]     3.831
C-C   [CH2]C(Br)c1ccncc1 + [CH2]C1CO1  3.778
C-C   Br[CH]c1ccncc1 + [CH2]CC1CO1     3.479
C-Br  [Br] + [CH](CCC1CO1)c1ccncc1     2.605

**C=CC(S)OCC=CC(F)(F)F**

bond  radicals formed                 bond dissociation enthalpy (eV)
C-F   C=CC(S)OCC=C[C](F)F + [F]       5.013
C-H   C=CC(S)OCC=[C]C(F)(F)F + [H]    4.942
C-H   [CH]=CC(S)OCC=CC(F)(F)F + [H]   4.868
C-H   C=CC(S)OC[C]=CC(F)(F)F + [H]    4.820
C-H   C=[C]C(S)OCC=CC(F)(F)F + [H]    4.791
C-C   [CH]=CCOC(S)C=C + F[C](F)F      4.770
C-C   [CH2]OC(S)C=C + [CH]=CC(F)(F)F  4.345
C-C   [CH]=C + FC(F)(F)C=CCO[CH]S     4.144
S-H   C=CC([S])OCC=CC(F)(F)F + [H]    3.818
C-H   C=C[C](S)OCC=CC(F)(F)F + [H]    3.555
C-H   C=CC(S)O[CH]C=CC(F)(F)F + [H]   3.525
C-O   C=C[CH]S + [O]CC=CC(F)(F)F      3.014
C-O   C=CC([O])S + [CH2]C=CC(F)(F)F   2.998
C-S   C=C[CH]OCC=CC(F)(F)F + [SH]     2.491

**CC(C)(C)c1nccc(CN)n1**

bond  radicals formed                  bond dissociation enthalpy (eV)
C-H   CC(C)(C)c1nc[c]c(CN)n1 + [H]     4.955
C-H   CC(C)(C)c1n[c]cc(CN)n1 + [H]     4.584
C-H   [CH2]C(C)(C)c1nccc(CN)n1 + [H]   4.444
N-H   CC(C)(C)c1nccc(C[NH])n1 + [H]    4.320
C-C   C[C](C)C + NCc1ccn[c]n1          4.266
C-C   CC(C)(C)c1n[c]ccn1 + [CH2]N      3.977
C-N   [CH2]c1ccnc(C(C)(C)C)n1 + [NH2]  3.301
C-C   [CH3] + C[C](C)c1nccc(CN)n1      3.287
C-H   CC(C)(C)c1nccc([CH]N)n1 + [H]    3.270

**OC1CCC(Br)C1**

bond  radicals formed        bond dissociation enthalpy (eV)
O-H   [O]C1CCC(Br)C1 + [H]   4.580
C-H   OC1[CH]CC(Br)C1 + [H]  4.223
C-H   OC1CC[C](Br)C1 + [H]   4.176
C-H   OC1[CH]C(Br)CC1 + [H]  4.168
C-H   O[C]1CCC(Br)C1 + [H]   4.092
C-H   OC1C[CH]C(Br)C1 + [H]  4.065
C-O   [OH] + BrC1C[CH]CC1    4.046
C-Br  OC1C[CH]CC1 + [Br]     3.011

**CSc1cccc(S(=O)(=O)NCC2CC2)c1**

bond  radicals formed                         bond dissociation enthalpy (eV)
C-H   CSc1cc[c]c(S(=O)(=O)NCC2CC2)c1 + [H]    4.982
C-H   CSc1[c]c(S(=O)(=O)NCC2CC2)ccc1 + [H]    4.926
C-H   CSc1c[c]cc(S(=O)(=O)NCC2CC2)c1 + [H]    4.901
C-H   CSc1[c]ccc(S(=O)(=O)NCC2CC2)c1 + [H]    4.899
C-H   CSc1cccc(S(=O)(=O)NCC2[CH]C2)c1 + [H]   4.732
C-H   CSc1cccc(S(=O)(=O)NC[C]2CC2)c1 + [H]    4.679
N-H   CSc1cccc(S(=O)(=O)[N]CC2CC2)c1 + [H]    4.495
C-C   [CH2]NS(=O)(=O)c1cccc(SC)c1 + [CH]1CC1  4.125
C-H   [CH2]Sc1cccc(S(=O)(=O)NCC2CC2)c1 + [H]  4.108
C-H   CSc1cccc(S(=O)(=O)N[CH]C2CC2)c1 + [H]   4.081
C-N   CSc1cccc(S([NH])(=O)=O)c1 + [CH2]C1CC1  3.814
C-S   C[S] + O=S(=O)(NCC1CC1)c1c[c]ccc1       3.782
C-S   CSc1c[c]ccc1 + O=[S](=O)NCC1CC1         3.704
N-S   CSc1cccc([S](=O)=O)c1 + [NH]CC1CC1      3.255
C-S   [CH3] + O=S(=O)(NCC1CC1)c1cccc([S])c1   2.997

**OC1CCCC(C2CC2)C1**

bond  radicals formed            bond dissociation enthalpy (eV)
C-H   OC1CCCC(C2[CH]C2)C1 + [H]  4.720
C-H   OC1CCCC([C]2CC2)C1 + [H]   4.622
O-H   [O]C1CCCC(C2CC2)C1 + [H]   4.580
C-H   OC1[CH]C(C2CC2)CCC1 + [H]  4.364
C-H   OC1[CH]CCC(C2CC2)C1 + [H]  4.332
C-H   OC1CC[CH]C(C2CC2)C1 + [H]  4.324
C-H   OC1C[CH]CC(C2CC2)C1 + [H]  4.288
C-C   OC1C[CH]CCC1 + [CH]1CC1    4.258
C-H   OC1CCC[C](C2CC2)C1 + [H]   4.167
C-O   [OH] + [CH]1CCCC(C2CC2)C1  4.159
C-H   O[C]1CCCC(C2CC2)C1 + [H]   4.079